Vibrations, calculated (gas phase, harmonic):

CC(=O)CC=C=C[N+](=O)[O-], C6H7NO3

Frequencies (harmonic, cm-1): 39, 44, 66, 93, 143, 159, 202, 290, 374, 394, 476, 529, 576, 600, 680, 754, 796, 824, 891, 901, 940, 963, 1047, 1073, 1136, 1171, 1256, 1270, 1303, 1378, 1403, 1428, 1472, 1483, 1490, 1599, 1780, 2027, 3039, 3071, 3110, 3136, 3161, 3167, 3247
Zero-point energy: 3.408 eV
Entropy at 298.15 K (vibrations below 60 cm^-1 counted as 60): 430.1 J/(mol K)
Rotational constants (GHz): 3.031, 0.636, 0.554

O=C1OC[C@H](B(O)O)[C@H]1[C@H]1CO1, C6H9BO5

Frequencies (harmonic, cm-1): 53, 75, 90, 153, 166, 190, 208, 291, 307, 374, 418, 451, 543, 577, 594, 638, 673, 715, 793, 835, 854, 871, 927, 949, 979, 1036, 1052, 1070, 1101, 1116, 1142, 1151, 1165, 1183, 1198, 1224, 1238, 1285, 1290, 1295, 1344, 1398, 1417, 1445, 1466, 1530, 1537, 1837, 3008, 3032, 3071, 3130, 3150, 3155, 3230, 3668, 3848
Zero-point energy: 4.435 eV
Entropy at 298.15 K (vibrations below 60 cm^-1 counted as 60): 434.0 J/(mol K)
Rotational constants (GHz): 1.134, 0.905, 0.524

CCCC(C)(C)[C@]1(F)[C@H](O)O[C@H](OC(=O)c2cnnnc2)[C@H]1C, C15H22FN3O4

Frequencies (harmonic, cm-1): 25, 32, 34, 60, 76, 100, 106, 120, 125, 150, 161, 183, 199, 215, 236, 241, 256, 261, 269, 293, 304, 319, 325, 339, 345, 356, 359, 376, 391, 420, 442, 474, 492, 540, 570, 592, 620, 631, 670, 704, 756, 760, 768, 785, 791, 817, 842, 880, 917, 934, 941, 957, 967, 974, 982, 992, 996, 1007, 1023, 1040, 1061, 1071, 1074, 1090, 1101, 1108, 1125, 1145, 1153, 1180, 1186, 1191, 1203, 1238, 1258, 1275, 1304, 1312, 1330, 1336, 1349, 1364, 1365, 1370, 1380, 1393, 1402, 1406, 1412, 1417, 1419, 1428, 1442, 1465, 1493, 1498, 1502, 1505, 1509, 1509, 1514, 1520, 1522, 1527, 1578, 1621, 1771, 3020, 3034, 3040, 3044, 3046, 3057, 3070, 3088, 3098, 3109, 3111, 3114, 3116, 3119, 3130, 3133, 3141, 3141, 3150, 3211, 3219, 3693
Zero-point energy: 10.095 eV
Entropy at 298.15 K (vibrations below 60 cm^-1 counted as 60): 651.0 J/(mol K)
Rotational constants (GHz): 0.686, 0.116, 0.111